# Reaction thermochemistry, calculated (isolated molecules, 298.15 K, ±0.7 kcal/mol)

reaction,type,reaction enthalpy (kcal/mol)
O=[N+]([O-])c1nccc(O)c1F + O = Oc1ccncc1F + O[N+](=O)[O-],reverse of the nitration of the aromatic ring with nitric acid,22.7
Oc1c(F)cncc1Cl + Cl = Oc1ccncc1F + ClCl,reverse of the chlorination of the aromatic ring,26.8
Oc1cc(Cl)ncc1F + Cl = Oc1ccncc1F + ClCl,reverse of the chlorination of the aromatic ring,29.7
O=[N+]([O-])c1cncc(F)c1O + O = Oc1ccncc1F + O[N+](=O)[O-],reverse of the nitration of the aromatic ring with nitric acid,28.1
CC(C)CN + NC(CO)C(=O)O = CC(C)CNC(=O)C(N)CO + O,reverse of the hydrolysis of the C(=O)-N bond,-10.1
CC(C)CNC(=O)C(N)C=O + [H][H] = CC(C)CNC(=O)C(N)CO,reverse of the loss of hydrogen from the alcohol,-18.6
CC(C)CNC(=O)C(N)C(O)Cl + Cl = CC(C)CNC(=O)C(N)CO + ClCl,reverse of the chlorination of a saturated carbon,36.5
C=C(N)C(=O)NCC(C)C + O = CC(C)CNC(=O)C(N)CO,reverse of the loss of water,-5.9
CC(C)C + CNC(=O)C(N)CO = CC(C)CNC(=O)C(N)CO + C,reverse of the exchange of groups with methane,-5.2
CC(C)(Cl)CNC(=O)C(N)CO + Cl = CC(C)CNC(=O)C(N)CO + ClCl,reverse of the chlorination of a saturated carbon,32.5
CC + CCCNC(=O)C(N)CO = CC(C)CNC(=O)C(N)CO + C,reverse of the exchange of groups with methane,-4.8
CC1CC(C(C)C)C(=O)O1 + CCC = CC(C)C1CC(C(C)C)C(=O)O1 + C,reverse of the exchange of groups with methane,-4.6
CC(C)C1CC(C(C)CCl)OC1=O + Cl = CC(C)C1CC(C(C)C)C(=O)O1 + ClCl,reverse of the chlorination of a saturated carbon,28.5
CC1CC(C(C)C)OC1=O + CCC = CC(C)C1CC(C(C)C)C(=O)O1 + C,reverse of the exchange of groups with methane,-4.2
CC(C)C1CC(Cl)(C(C)C)C(=O)O1 + Cl = CC(C)C1CC(C(C)C)C(=O)O1 + ClCl,reverse of the chlorination of a saturated carbon,29.2